**Bond lengths and angles, computed (gas phase, atoms numbered as in the SMILES, hydrogens last)**

**C=CCC[C@@H](C=C)[N+](=O)[O-]**

| bond | length (Å) |
| --- | --- |
| C1=C2 | 1.332 |
| C2-C3 | 1.498 |
| C3-C4 | 1.530 |
| C4-C5 | 1.523 |
| C5-C6 | 1.494 |
| C6=C7 | 1.331 |
| C5-N8 | 1.513 |
| N8=O9 | 1.222 |
| N8-O10 | 1.220 |
| C1-H11 | 1.080 |
| C1-H12 | 1.082 |
| C2-H13 | 1.086 |
| C3-H14 | 1.092 |
| C3-H15 | 1.091 |
| C4-H16 | 1.092 |
| C4-H17 | 1.090 |
| C5-H18 | 1.087 |
| C6-H19 | 1.083 |
| C7-H20 | 1.080 |
| C7-H21 | 1.082 |

| angle | value (degrees) |
| --- | --- |
| C1-C2-C3 | 124.3 |
| C2-C3-C4 | 112.5 |
| C3-C4-C5 | 113.2 |
| C4-C5-C6 | 112.8 |
| C4-C5-N8 | 107.9 |
| C6-C5-N8 | 108.3 |
| C5-C6-C7 | 122.6 |
| C5-N8-O9 | 117.1 |
| C5-N8-O10 | 117.7 |
| O9-N8-O10 | 125.3 |

**C=CCC[C@@H](C=C)c1ccc(C(F)(F)F)cc1**

| bond | length (Å) |
| --- | --- |
| C1=C2 | 1.332 |
| C2-C3 | 1.497 |
| C3-C4 | 1.530 |
| C4-C5 | 1.530 |
| C5-C6 | 1.506 |
| C6=C7 | 1.332 |
| C5-C8 | 1.516 |
| C8:C9 | 1.394 |
| C9:C10 | 1.389 |
| C10:C11 | 1.390 |
| C11-C12 | 1.498 |
| C12-F13 | 1.339 |
| C12-F14 | 1.337 |
| C12-F15 | 1.343 |
| C11:C16 | 1.391 |
| C16:C17 | 1.388 |
| C17:C8 | 1.395 |
| C1-H18 | 1.083 |
| C1-H19 | 1.081 |
| C2-H20 | 1.086 |
| C3-H21 | 1.093 |
| C3-H22 | 1.092 |
| C4-H23 | 1.092 |
| C4-H24 | 1.093 |
| C5-H25 | 1.095 |
| C6-H26 | 1.085 |
| C7-H27 | 1.081 |
| C7-H28 | 1.080 |
| C9-H29 | 1.082 |
| C10-H30 | 1.081 |
| C16-H31 | 1.080 |
| C17-H32 | 1.082 |

| angle | value (degrees) |
| --- | --- |
| C1-C2-C3 | 124.6 |
| C2-C3-C4 | 112.9 |
| C3-C4-C5 | 113.5 |
| C4-C5-C6 | 113.5 |
| C4-C5-C8 | 111.3 |
| C6-C5-C8 | 109.7 |
| C5-C6-C7 | 126.4 |
| C5-C8-C9 | 120.9 |
| C5-C8-C17 | 120.4 |
| C9-C8-C17 | 118.7 |
| C8-C9-C10 | 120.9 |
| C9-C10-C11 | 119.6 |
| C10-C11-C12 | 119.3 |
| C10-C11-C16 | 120.2 |